Bond lengths and angles (computed, gas phase, atoms numbered as in the SMILES, hydrogens last):

C=CC/C=C\OCC(=C)CC(C)=O:

{"bond": "C1=C2", "length_angstrom": 1.332}
{"bond": "C2-C3", "length_angstrom": 1.506}
{"bond": "C3-C4", "length_angstrom": 1.496}
{"bond": "C4=C5", "length_angstrom": 1.333}
{"bond": "C5-O6", "length_angstrom": 1.360}
{"bond": "O6-C7", "length_angstrom": 1.426}
{"bond": "C7-C8", "length_angstrom": 1.499}
{"bond": "C8=C9", "length_angstrom": 1.332}
{"bond": "C8-C10", "length_angstrom": 1.499}
{"bond": "C10-C11", "length_angstrom": 1.518}
{"bond": "C11-C12", "length_angstrom": 1.504}
{"bond": "C11=O13", "length_angstrom": 1.211}

{"angle": "C1-C2-C3", "value_degrees": 125.7}
{"angle": "C2-C3-C4", "value_degrees": 114.7}
{"angle": "C3-C4-C5", "value_degrees": 123.8}
{"angle": "C4-C5-O6", "value_degrees": 121.7}
{"angle": "C5-O6-C7", "value_degrees": 115.0}
{"angle": "O6-C7-C8", "value_degrees": 108.1}
{"angle": "C7-C8-C9", "value_degrees": 121.1}
{"angle": "C7-C8-C10", "value_degrees": 116.2}
{"angle": "C9-C8-C10", "value_degrees": 122.7}
{"angle": "C8-C10-C11", "value_degrees": 114.4}
{"angle": "C10-C11-C12", "value_degrees": 115.7}
{"angle": "C10-C11-O13", "value_degrees": 122.1}
{"angle": "C12-C11-O13", "value_degrees": 122.2}

C=COC(=O)c1cc[nH]c1:

{"bond": "C1=C2", "length_angstrom": 1.327}
{"bond": "C2-O3", "length_angstrom": 1.377}
{"bond": "O3-C4", "length_angstrom": 1.368}
{"bond": "C4=O5", "length_angstrom": 1.203}
{"bond": "C4-C6", "length_angstrom": 1.456}
{"bond": "C6:C7", "length_angstrom": 1.424}
{"bond": "C7:C8", "length_angstrom": 1.367}
{"bond": "C8:N9", "length_angstrom": 1.376}
{"bond": "N9:C10", "length_angstrom": 1.358}
{"bond": "C10:C6", "length_angstrom": 1.379}

{"angle": "C1-C2-O3", "value_degrees": 119.8}
{"angle": "C2-O3-C4", "value_degrees": 116.8}
{"angle": "O3-C4-O5", "value_degrees": 123.5}
{"angle": "O3-C4-C6", "value_degrees": 111.1}
{"angle": "O5-C4-C6", "value_degrees": 125.4}
{"angle": "C4-C6-C7", "value_degrees": 125.3}
{"angle": "C4-C6-C10", "value_degrees": 127.0}
{"angle": "C7-C6-C10", "value_degrees": 107.7}
{"angle": "C6-C7-C8", "value_degrees": 106.9}
{"angle": "C7-C8-N9", "value_degrees": 107.9}
{"angle": "C8-N9-C10", "value_degrees": 110.2}
{"angle": "N9-C10-C6", "value_degrees": 107.3}

O=CC[C@@H]([SiH3])N=O:

{"bond": "O1=C2", "length_angstrom": 1.205}
{"bond": "C2-C3", "length_angstrom": 1.510}
{"bond": "C3-C4", "length_angstrom": 1.514}
{"bond": "C4-Si5", "length_angstrom": 1.899}
{"bond": "C4-N6", "length_angstrom": 1.479}
{"bond": "N6=O7", "length_angstrom": 1.209}

{"angle": "O1-C2-C3", "value_degrees": 123.8}
{"angle": "C2-C3-C4", "value_degrees": 112.9}
{"angle": "C3-C4-Si5", "value_degrees": 113.3}
{"angle": "C3-C4-N6", "value_degrees": 114.3}
{"angle": "Si5-C4-N6", "value_degrees": 105.8}
{"angle": "C4-N6-O7", "value_degrees": 114.4}

C/C=C/[C@@H](C=O)N(C)C:

{"bond": "C1-C2", "length_angstrom": 1.494}
{"bond": "C2=C3", "length_angstrom": 1.333}
{"bond": "C3-C4", "length_angstrom": 1.501}
{"bond": "C4-C5", "length_angstrom": 1.519}
{"bond": "C5=O6", "length_angstrom": 1.205}
{"bond": "C4-N7", "length_angstrom": 1.459}
{"bond": "N7-C8", "length_angstrom": 1.454}
{"bond": "N7-C9", "length_angstrom": 1.455}

{"angle": "C1-C2-C3", "value_degrees": 124.4}
{"angle": "C2-C3-C4", "value_degrees": 123.9}
{"angle": "C3-C4-C5", "value_degrees": 106.4}
{"angle": "C3-C4-N7", "value_degrees": 111.5}
{"angle": "C5-C4-N7", "value_degrees": 108.4}
{"angle": "C4-C5-O6", "value_degrees": 124.3}
{"angle": "C4-N7-C8", "value_degrees": 111.5}
{"angle": "C4-N7-C9", "value_degrees": 110.2}
{"angle": "C8-N7-C9", "value_degrees": 109.5}

C=C(C)c1cccnc1OC(C)=O:

{"bond": "C1=C2", "length_angstrom": 1.336}
{"bond": "C2-C3", "length_angstrom": 1.500}
{"bond": "C2-C4", "length_angstrom": 1.484}
{"bond": "C4:C5", "length_angstrom": 1.391}
{"bond": "C5:C6", "length_angstrom": 1.389}
{"bond": "C6:C7", "length_angstrom": 1.385}
{"bond": "C7:N8", "length_angstrom": 1.337}
{"bond": "N8:C9", "length_angstrom": 1.315}
{"bond": "C9-O10", "length_angstrom": 1.386}
{"bond": "O10-C11", "length_angstrom": 1.362}
{"bond": "C11-C12", "length_angstrom": 1.495}
{"bond": "C11=O13", "length_angstrom": 1.199}
{"bond": "C9:C4", "length_angstrom": 1.400}

{"angle": "C1-C2-C3", "value_degrees": 122.7}
{"angle": "C1-C2-C4", "value_degrees": 121.2}
{"angle": "C3-C2-C4", "value_degrees": 116.2}
{"angle": "C2-C4-C5", "value_degrees": 121.3}
{"angle": "C2-C4-C9", "value_degrees": 123.2}
{"angle": "C5-C4-C9", "value_degrees": 115.6}
{"angle": "C4-C5-C6", "value_degrees": 120.1}
{"angle": "C5-C6-C7", "value_degrees": 118.3}
{"angle": "C6-C7-N8", "value_degrees": 123.0}
{"angle": "C7-N8-C9", "value_degrees": 117.3}
{"angle": "N8-C9-O10", "value_degrees": 114.3}
{"angle": "N8-C9-C4", "value_degrees": 125.6}
{"angle": "O10-C9-C4", "value_degrees": 120.0}
{"angle": "C9-O10-C11", "value_degrees": 116.6}

O=C(O)c1nc2c(o1)[C@@H](SC(F)(F)F)C2:

{"bond": "O1=C2", "length_angstrom": 1.194}
{"bond": "C2-O3", "length_angstrom": 1.337}
{"bond": "C2-C4", "length_angstrom": 1.488}
{"bond": "C4:N5", "length_angstrom": 1.308}
{"bond": "N5:C6", "length_angstrom": 1.386}
{"bond": "C6:C7", "length_angstrom": 1.326}
{"bond": "C7:O8", "length_angstrom": 1.357}
{"bond": "C7-C9", "length_angstrom": 1.507}
{"bond": "C9-S10", "length_angstrom": 1.804}
{"bond": "S10-C11", "length_angstrom": 1.798}
{"bond": "C11-F12", "length_angstrom": 1.335}
{"bond": "C11-F13", "length_angstrom": 1.327}
{"bond": "C11-F14", "length_angstrom": 1.337}
{"bond": "C9-C15", "length_angstrom": 1.604}
{"bond": "O8:C4", "length_angstrom": 1.367}
{"bond": "C15-C6", "length_angstrom": 1.523}

{"angle": "O1-C2-O3", "value_degrees": 123.8}
{"angle": "O1-C2-C4", "value_degrees": 123.7}
{"angle": "O3-C2-C4", "value_degrees": 112.5}
{"angle": "C2-C4-N5", "value_degrees": 124.4}
{"angle": "C2-C4-O8", "value_degrees": 118.3}
{"angle": "N5-C4-O8", "value_degrees": 117.3}
{"angle": "C4-N5-C6", "value_degrees": 101.3}
{"angle": "N5-C6-C7", "value_degrees": 109.9}
{"angle": "N5-C6-C15", "value_degrees": 155.9}
{"angle": "C7-C6-C15", "value_degrees": 93.9}
{"angle": "C6-C7-O8", "value_degrees": 111.0}
{"angle": "C6-C7-C9", "value_degrees": 96.6}
{"angle": "O8-C7-C9", "value_degrees": 151.9}
{"angle": "C7-O8-C4", "value_degrees": 100.5}